Isomers of C10H7F3N2O, calculated (isolated molecules, 298.15 K, ±1.1 kJ/mol)

isomer	relative enthalpy (kJ/mol)
N#C/C(Cc1ccc(C(F)(F)F)cc1)=N\O	0.0
N#C/C(Cc1ccc(C(F)(F)F)cc1)=N/O	0.7